## Proton affinities, computed (gas phase, 298.15 K, ±0.5 kcal/mol)

### CO[SiH3]

| ion formed | atom | proton affinity (kcal/mol) |
| --- | --- | --- |
| C[OH+][SiH3] | O | 186.8 |

### CSC(O)C(=O)OCOC(C)=O

| ion formed | atom | proton affinity (kcal/mol) |
| --- | --- | --- |
| C[SH+]C(O)C(=O)OCOC(C)=O | S | 203.3 |
| CSC(O)C(=[OH+])OCOC(C)=O | O | 202.5 |
| CSC(O)C(=O)OCOC(C)=[OH+] | O | 201.1 |
| CSC([OH2+])C(=O)OCOC(C)=O | O | 192.6 |
| CSC(O)C(=O)[OH+]COC(C)=O | O | 185.0 |

### Nc1ccccc1C1CC1

| ion formed | atom | proton affinity (kcal/mol) |
| --- | --- | --- |
| [NH3+]c1ccccc1C1CC1 | N | 215.4 |

### CSc1cccc(CN)n1

| ion formed | atom | proton affinity (kcal/mol) |
| --- | --- | --- |
| CSc1cccc(CN)[nH+]1 | N | 234.4 |
| CSc1cccc(C[NH3+])n1 | N | 228.0 |
| C[SH+]c1cccc(CN)n1 | S | 202.2 |

### NC(=O)c1cccc(C(=O)NCF)c1

| ion formed | atom | proton affinity (kcal/mol) |
| --- | --- | --- |
| NC(=[OH+])c1cccc(C(=O)NCF)c1 | O | 210.3 |
| NC(=O)c1cccc(C(=[OH+])NCF)c1 | O | 208.1 |

### O=[N+]([O-])c1ccc(N2C=CNC=C2)cc1

| ion formed | atom | proton affinity (kcal/mol) |
| --- | --- | --- |
| O=[N+]([O-])c1ccc([NH+]2C=CNC=C2)cc1 | N | 212.3 |
| O=[N+]([O-])c1ccc(N2C=C[NH2+]C=C2)cc1 | N | 210.5 |

### CC(C)C(CCC(=O)O)N=O

| ion formed | atom | proton affinity (kcal/mol) |
| --- | --- | --- |
| CC(C)C(CCC(O)=[OH+])N=O | O | 198.9 |

### C[Si](C)(C)C1NCC2NCCC2O1

| ion formed | atom | proton affinity (kcal/mol) |
| --- | --- | --- |
| C[Si](C)(C)C1NCC2[NH2+]CCC2O1 | N | 235.3 |
| C[Si](C)(C)C1[NH2+]CC2NCCC2O1 | N | 234.0 |

### COCNC(=O)Cc1ccccc1

| ion formed | atom | proton affinity (kcal/mol) |
| --- | --- | --- |
| COCNC(=[OH+])Cc1ccccc1 | O | 218.9 |

### Clc1ccc(Cc2ccccc2)nc1

| ion formed | atom | proton affinity (kcal/mol) |
| --- | --- | --- |
| Clc1ccc(Cc2ccccc2)[nH+]c1 | N | 226.7 |

### COC(=O)CCC(C)OC

| ion formed | atom | proton affinity (kcal/mol) |
| --- | --- | --- |
| COC(=O)CCC(C)[OH+]C | O | 221.1 |
| COC(=[OH+])CCC(C)OC | O | 219.1 |